Conformers of C#C[C@@H]1C[C@H](CCO)[C@@H](O)C1, calculated (gas phase, atoms numbered as in the SMILES, hydrogens last, ±0.004 eV):

conformer: shape, ΔE (eV)
1: C4-C5-C6-C7 171°; C5-C6-C7-O8 67°; C6-C7-O8-H21 68°; C5-C9-O10-H23 -65°; hydrogen bond O10-H···O8 1.92 Å, 0.000
2: C4-C5-C6-C7 173°; C5-C6-C7-O8 73°; C6-C7-O8-H21 174°; C5-C9-O10-H23 -65°; hydrogen bond O10-H···O8 1.87 Å, 0.013
3: C4-C5-C6-C7 174°; C5-C6-C7-O8 69°; C6-C7-O8-H21 66°; C5-C9-O10-H23 -67°; hydrogen bond O10-H···O8 1.89 Å, 0.014
4: C4-C5-C6-C7 171°; C5-C6-C7-O8 74°; C6-C7-O8-H21 -64°; C5-C9-O10-H23 179°; hydrogen bond O8-H···O10 1.87 Å, 0.030
5: C4-C5-C6-C7 -172°; C5-C6-C7-O8 -53°; C6-C7-O8-H21 76°; C5-C9-O10-H23 -172°; hydrogen bond O8-H···O10 2.07 Å, 0.033